# Tautomers (computed, isolated molecules, 298.15 K, ±0.011 to 0.03 eV)

tautomer A	tautomer B	ΔH (A to B) (eV)	ΔG (A to B) (eV)
CC(C)(C)c1cc(NC(=O)O)ccc1NN	CC(C)(C)c1cc(N=C(O)O)ccc1NN	0.818	0.812
O=C(C=CCO)C(F)F	OCC=CC(O)=C(F)F	0.605	0.664
C#CC(=O)C1CC1	C#CC(O)=C1CC1	0.911	0.902
CSC(=O)CCC#N	CSC(O)=CCC#N	0.850	0.856
O=CN1CCC([N+](=O)[O-])CC1=O	O=CN1CCC(=[N+]([O-])O)CC1=O	0.462	0.446
O=CN1CCC([N+](=O)[O-])CC1=O	O=CN1CCC(=[N+]([O-])O)C=C1O	0.833	0.848
O=CN1CCC([N+](=O)[O-])CC1=O	O=CN1CCC([N+](=O)[O-])C=C1O	0.587	0.608
CS(=O)(=O)c1cccc(NC(=O)CS)c1	CS(=O)(=O)c1cccc(NC(O)=CS)c1	0.955	0.961
CS(=O)(=O)c1cccc(NC(=O)CS)c1	CS(=O)(=O)c1cccc(N=C(O)CS)c1	0.510	0.530
CS(=O)(=O)c1cccc(NC(=O)CS)c1	CS(=O)(=O)c1cccc(NC(O)C=S)c1	1.201	1.217
COC(=O)COC=CCC(=O)O	COC(O)=COC=CC=C(O)O	2.009	1.998
COC(=O)COC=CCC(=O)O	COC(=O)COC=CC=C(O)O	0.977	0.915
COC(=O)COC=CCC(=O)O	COC(O)=COC=CCC(=O)O	1.047	1.066
CC(c1nn[nH]c1Cl)C1CCCCS1	CC(c1n[nH]nc1Cl)C1CCCCS1	-0.206	-0.201
CC(c1nn[nH]c1Cl)C1CCCCS1	CC(c1[nH]nnc1Cl)C1CCCCS1	-0.144	-0.128
CC(C)COC(=O)NC[N+](=O)[O-]	CC(C)COC(=O)NC=[N+]([O-])O	0.472	0.441
CC(C)COC(=O)NC[N+](=O)[O-]	CC(C)COC(O)=NC=[N+]([O-])O	0.979	0.999
CC(C)COC(=O)NC[N+](=O)[O-]	CC(C)COC(O)=NC[N+](=O)[O-]	0.824	0.844
C=CC1CC(C(C)C)CCC1OC(C)=O	C=CC1CC(C(C)C)CCC1OC(=C)O	1.201	1.251
O=CCCF	OC=CCF	0.333	0.343